Electron affinities of radicals, computed (gas phase, 298.15 K, from a machine-learned potential, ±1.9 kJ/mol)

radical,anion,electron affinity (kJ/mol)
O=C([N]CO)OCF,O=C([N-]CO)OCF,324
[O]CNC(=O)OCF,O=C(NC[O-])OCF,258
NC[CH]C(=O)O,NC[CH-]C(=O)O,182
NCCC([O])=O,NCCC(=O)[O-],341
[CH2]C(=O)NCOCO,[CH2-]C(=O)NCOCO,212
CC(=O)[N]COCO,CC(=O)[N-]COCO,324
CC(=O)NCOC[O],CC(=O)NCOC[O-],282